## Geometry, calculated (isolated molecules, Å, at the energy minimum)

### ON[C@@H]1CCC[C@@H](O[C@@H]2CO[C@H]3CCCN[C@@H]3C2)[C@@H](C(F)(F)F)C1, C16H27F3N2O3

51
ON[C@@H]1CCC[C@@H](O[C@@H]2CO[C@H]3CCCN[C@@H]3C2)[C@@H](C(F)(F)F)C1 C16H27F3N2O3
H 2.662 5.445 1.734
H 1.346 -1.629 -0.592
C -1.986 -4.267 -0.639
C -0.584 -4.485 -1.226
C 0.262 -3.230 -1.468
C -0.685 -1.261 -0.149
H -0.773 -0.771 -1.126
H -2.727 -0.984 0.225
H 2.048 6.729 0.704
F 1.912 -3.831 0.665
C -2.596 -2.876 -0.790
C 0.524 5.654 1.795
C -0.230 1.976 1.524
H 2.816 4.716 -0.633
H 1.241 -3.569 -1.813
C 0.486 -2.243 -0.314
H -2.638 -5.001 -1.112
H 0.551 6.288 2.681
H 0.489 1.628 2.273
O -0.373 -0.285 0.837
O 1.420 2.485 -0.770
C -2.050 -1.840 0.191
H -0.181 -2.672 -2.293
H -0.612 3.740 0.366
H -0.033 -5.155 -0.562
C 0.137 3.381 1.082
H -0.270 6.040 1.148
H -3.667 -2.965 -0.606
F -0.015 -3.597 1.597
F 1.489 -2.080 1.832
C 1.173 1.154 -0.364
C 0.954 -2.928 0.956
C 1.847 4.744 -0.134
H 0.766 3.970 2.921
H 2.244 2.994 1.048
C 1.854 5.711 1.047
C 1.476 3.360 0.346
H 1.957 0.804 0.320
H -2.492 -2.523 -1.819
H -1.967 -4.513 0.423
H -2.055 -4.962 -3.753
O -1.317 -4.422 -3.463
H 0.241 -5.397 -2.836
N -0.697 -5.264 -2.467
H -1.218 1.960 1.981
C -0.174 1.027 0.343
H -2.024 -2.256 1.200
H 1.202 0.549 -1.270
H 1.107 5.060 -0.874
H -0.970 1.282 -0.370
N 0.132 4.308 2.205

Rotational constants (GHz): 0.517, 0.100, 0.097

### ON[C@@H]1CCC[C@@H](O[C@H]2CO[C@@H]3CCCN[C@H]3C2)[C@@H](C(F)(F)F)C1, C16H27F3N2O3

51
ON[C@@H]1CCC[C@@H](O[C@H]2CO[C@@H]3CCCN[C@H]3C2)[C@@H](C(F)(F)F)C1 C16H27F3N2O3
C 3.131 -2.318 -1.283
C 2.920 -0.844 -1.622
H 3.768 -2.707 -3.154
C 0.333 -0.885 -1.688
H 0.329 -2.717 -2.759
H 1.648 -1.022 -3.354
C 1.666 0.967 -2.754
F 0.578 1.327 -3.453
H 3.773 -0.494 -2.206
H 2.925 -0.286 -0.686
C -1.999 3.817 3.341
H -2.362 -0.601 -0.697
C -1.991 -0.125 0.211
H -3.903 3.096 1.418
H -0.718 2.253 3.615
H 0.813 -4.273 -1.131
C -0.200 1.283 1.217
H 0.137 -3.333 0.171
H -1.014 -2.537 -1.649
H -1.464 2.983 0.896
H 2.065 -2.084 0.531
C -2.616 1.455 1.819
H -1.685 4.284 4.275
C -3.349 3.124 3.507
H -2.091 4.615 2.599
C 1.645 -0.505 -2.392
C -3.737 2.383 2.230
H 2.615 -3.722 0.238
C -0.643 0.544 -0.029
C -1.302 2.223 1.670
C 2.159 -2.853 -0.237
H -3.286 2.413 4.337
H -4.116 3.855 3.770
F 1.723 1.771 -1.685
H 0.001 0.547 2.003
F 2.727 1.264 -3.521
H 4.137 -2.391 -0.851
O 0.343 -0.427 -0.341
H -0.744 1.256 -0.855
H 0.721 1.832 1.026
H -2.472 0.684 2.595
H -4.658 1.816 2.361
C 0.062 -2.385 -1.755
H 2.915 -4.990 -2.513
C 0.766 -3.264 -0.717
O 3.615 -4.400 -2.226
N 3.077 -3.098 -2.520
N -0.930 2.929 2.889
O -2.971 0.818 0.602
H -1.866 -0.895 0.984
H -0.475 -0.384 -2.228

Rotational constants (GHz): 0.426, 0.120, 0.108

### ON[C@@H]1CCC[C@H](OCc2ccccn2)CC1, C13H20N2O2

37
ON[C@@H]1CCC[C@H](OCc2ccccn2)CC1 C13H20N2O2
H 1.720 2.028 -0.346
O -1.553 -1.169 4.369
H 2.720 0.221 0.767
C -0.143 2.170 0.686
N -0.474 0.111 -4.173
C -0.554 -2.201 -4.813
C 1.818 0.604 1.245
H 1.054 1.491 -2.432
H 0.074 1.912 3.262
C -0.730 -0.846 -5.066
C -0.083 -2.580 -3.564
C 1.031 1.346 0.169
H 0.785 -0.189 3.973
H 0.068 -3.623 -3.324
O 0.610 0.355 -0.765
H -0.650 1.486 -1.974
H -2.030 2.033 1.671
C 0.249 0.867 -2.024
H 0.563 -1.836 -1.639
H -0.661 2.608 -0.169
H 0.264 3.010 1.255
H -0.783 -2.932 -5.575
C -0.584 1.095 2.952
C 1.067 -0.570 1.875
H 1.779 -1.328 2.200
H -1.463 0.504 1.050
H -1.389 1.063 3.686
H 0.460 -1.040 1.099
H 2.141 1.318 2.007
C -0.020 -0.266 -2.974
H -1.096 -0.511 -6.028
N -0.700 -1.392 3.231
H -1.368 -1.936 4.913
C 0.177 -0.227 3.068
H -1.352 -1.395 2.450
C -1.138 1.415 1.563
C 0.193 -1.596 -2.624

Rotational constants (GHz): 0.881, 0.214, 0.194

### ON[C@@H]1CCC[C@@H](Oc2cc3ccccc3nn2)S1, C13H15N3O2S

34
ON[C@@H]1CCC[C@@H](Oc2cc3ccccc3nn2)S1 C13H15N3O2S
C -0.300 -0.953 -3.229
C 0.041 -1.866 -5.436
C -0.750 -1.181 -4.560
H -0.127 0.997 5.192
N 1.469 -1.275 -1.594
H -1.018 3.016 4.033
H -2.004 0.154 -2.457
H 0.560 0.877 1.056
C -0.064 -0.291 3.461
H 2.738 -2.517 -3.442
C -1.028 -0.265 -2.261
O 1.050 3.884 2.816
N 0.764 -0.630 -0.698
C -0.626 0.904 4.226
H 1.460 1.971 2.935
C -0.475 2.235 3.504
H -0.302 -2.039 -6.447
H 1.016 -0.182 3.323
S -1.288 2.216 1.849
H -1.689 0.744 4.412
H -0.316 -1.366 1.608
H 1.920 -2.897 -5.760
H 0.524 3.800 2.002
C 1.775 -2.157 -3.774
N 0.914 2.637 3.474
C -0.731 -0.488 2.104
C 1.317 -2.360 -5.043
C -0.505 0.707 1.204
H -1.719 -0.806 -4.858
H -0.200 -1.190 4.062
C 0.972 -1.447 -2.839
H -1.807 -0.631 2.222
C -0.442 -0.134 -1.017
O -1.132 0.533 -0.067

Rotational constants (GHz): 0.974, 0.145, 0.143

### ON[C@@H]1CCC[C@H](Oc2cc3ccccc3nn2)S1, C13H15N3O2S

34
ON[C@@H]1CCC[C@H](Oc2cc3ccccc3nn2)S1 C13H15N3O2S
H -0.310 1.880 4.280
H 0.882 -1.598 2.071
S -1.396 -1.290 1.728
H -0.313 1.971 2.524
H 1.536 1.639 -3.739
H -3.090 2.811 0.989
C 1.435 -1.574 -2.561
N -2.312 1.079 0.929
O 0.769 0.155 0.985
C 1.382 -0.158 -2.540
H 2.047 -2.055 -5.867
H -2.624 1.778 3.457
H 1.959 0.422 -5.837
C 1.810 -0.123 -4.915
H 1.455 0.431 3.395
H -3.405 -0.210 2.190
C -0.516 1.314 3.371
H 1.709 -3.336 -3.762
C -1.982 0.901 3.358
C 1.576 0.558 -3.754
C 1.678 -2.257 -3.784
H -2.194 0.245 4.205
N 1.264 -2.327 -1.450
C 0.286 -0.689 2.033
H -2.478 0.516 0.101
C 0.415 0.110 3.313
N 1.039 -1.744 -0.300
H 1.063 1.511 -1.180
H 0.207 -0.563 4.146
C 0.975 -0.403 -0.225
C -2.387 0.180 2.083
C 1.133 0.440 -1.305
C 1.861 -1.544 -4.933
O -3.474 1.932 0.997

Rotational constants (GHz): 0.764, 0.185, 0.172

### ON[C@@H]1CCC[C@@H]1/C(=C\Cl)C(F)(F)F, C8H11ClF3NO

25
ON[C@@H]1CCC[C@@H]1/C(=C\Cl)C(F)(F)F C8H11ClF3NO
C -1.076 0.162 -0.648
H -1.135 0.554 -1.666
C 2.064 0.943 -1.462
C 1.480 0.482 -0.355
H -2.401 1.398 0.215
F 1.213 1.473 1.775
H 0.843 -2.023 1.079
O -0.792 2.427 -0.099
H -2.966 -0.669 0.030
Cl 1.513 0.538 -3.037
H 2.913 1.604 -1.457
N -1.412 1.201 0.321
H 0.484 -1.145 -1.201
C 2.103 0.896 0.949
F 2.607 -0.155 1.608
C -2.028 -1.018 -0.404
H -2.274 -1.495 -1.351
H -0.076 -0.673 1.749
F 3.101 1.772 0.795
H -1.096 -2.937 0.018
C -1.285 -1.997 0.535
C 0.043 -1.314 0.877
H -1.862 -2.230 1.427
H -0.268 2.668 0.668
C 0.306 -0.460 -0.365

Rotational constants (GHz): 0.657, 0.552, 0.431